Computed electron affinities of radicals (isolated molecules, 298.15 K, machine-learned potential, ±0.02 eV):

| radical | anion | electron affinity (eV) |
| --- | --- | --- |
| C=CC=CC=C[N]C(C)=O | C=CC=CC=C[N-]C(C)=O | 2.399 |
| [CH2]C(=O)NC=CC=CC=C | C=CC=CC=CNC([CH2-])=O | 2.207 |
| C=CC=CC=C[O] | C=CC=CC=C[O-] | 2.016 |
| [CH2]C(=O)OC=CC=CC=C | C=CC=CC=COC([CH2-])=O | 2.395 |
| C=CC=CC=C[S] | C=CC=CC=C[S-] | 2.334 |
| [CH2]S(=O)(=O)C=CC=CC=C | C=CC=CC=CS([CH2-])(=O)=O | 2.448 |